## Reaction energies (computed, gas phase, 298.15 K, machine-learned potential, ±1 kcal/mol)

{"reaction": "O=C(Nc1ccccc1)c1ccc2cc(Cl)cnc2c1 + Cl (hydrogen chloride) = O=C(Nc1ccccc1)c1ccc2cccnc2c1 + ClCl (chlorine)", "type": "reverse of the chlorination of the aromatic ring", "reaction_enthalpy_kcal_per_mol": 28.4, "gibbs_energy_of_reaction_kcal_per_mol": 27.8, "log10_k": -20.3}
{"reaction": "Cc1ccc2cccnc2c1 + O=CNc1ccccc1 = O=C(Nc1ccccc1)c1ccc2cccnc2c1 + C (methane)", "type": "reverse of the exchange of groups with methane", "reaction_enthalpy_kcal_per_mol": -8.2, "gibbs_energy_of_reaction_kcal_per_mol": -5.0, "log10_k": 3.7}
{"reaction": "O=C(Nc1cccc(Cl)c1)c1ccc2cccnc2c1 + Cl (hydrogen chloride) = O=C(Nc1ccccc1)c1ccc2cccnc2c1 + ClCl (chlorine)", "type": "reverse of the chlorination of the aromatic ring", "reaction_enthalpy_kcal_per_mol": 29.3, "gibbs_energy_of_reaction_kcal_per_mol": 28.5, "log10_k": -20.9}
{"reaction": "O=C(Nc1ccccc1)c1ccc2c([N+](=O)[O-])ccnc2c1 + O (water) = O=C(Nc1ccccc1)c1ccc2cccnc2c1 + O[N+](=O)[O-] (nitric acid)", "type": "reverse of the nitration of the aromatic ring with nitric acid", "reaction_enthalpy_kcal_per_mol": 24.3, "gibbs_energy_of_reaction_kcal_per_mol": 22.7, "log10_k": -16.7}
{"reaction": "Nc1ccccc1 (aniline) + O=C(O)c1ccc2cccnc2c1 = O=C(Nc1ccccc1)c1ccc2cccnc2c1 + O (water)", "type": "reverse of the hydrolysis of the C(=O)-N bond", "reaction_enthalpy_kcal_per_mol": -1.8, "gibbs_energy_of_reaction_kcal_per_mol": 0.2, "log10_k": -0.1}
{"reaction": "O=C(Nc1ccc([N+](=O)[O-])cc1)c1ccc2cccnc2c1 + O (water) = O=C(Nc1ccccc1)c1ccc2cccnc2c1 + O[N+](=O)[O-] (nitric acid)", "type": "reverse of the nitration of the aromatic ring with nitric acid", "reaction_enthalpy_kcal_per_mol": 31.2, "gibbs_energy_of_reaction_kcal_per_mol": 29.4, "log10_k": -21.6}
{"reaction": "O=C(Nc1cccc([N+](=O)[O-])c1)c1ccc2nccc(OCCO)c2c1 + O (water) = O=C(Nc1ccccc1)c1ccc2nccc(OCCO)c2c1 + O[N+](=O)[O-] (nitric acid)", "type": "reverse of the nitration of the aromatic ring with nitric acid", "reaction_enthalpy_kcal_per_mol": 30.5, "gibbs_energy_of_reaction_kcal_per_mol": 28.7, "log10_k": -21.0}
{"reaction": "CCO (ethanol) + COc1ccnc2ccc(C(=O)Nc3ccccc3)cc12 = O=C(Nc1ccccc1)c1ccc2nccc(OCCO)c2c1 + C (methane)", "type": "reverse of the exchange of groups with methane", "reaction_enthalpy_kcal_per_mol": -5.7, "gibbs_energy_of_reaction_kcal_per_mol": -3.2, "log10_k": 2.4}
{"reaction": "Cc1ccc2nccc(OCCO)c2c1 + O=CNc1ccccc1 = O=C(Nc1ccccc1)c1ccc2nccc(OCCO)c2c1 + C (methane)", "type": "reverse of the exchange of groups with methane", "reaction_enthalpy_kcal_per_mol": -8.2, "gibbs_energy_of_reaction_kcal_per_mol": -4.6, "log10_k": 3.4}
{"reaction": "O=C(Nc1ccccc1)c1ccc2nccc(OCCO)c2c1[N+](=O)[O-] + O (water) = O=C(Nc1ccccc1)c1ccc2nccc(OCCO)c2c1 + O[N+](=O)[O-] (nitric acid)", "type": "reverse of the nitration of the aromatic ring with nitric acid", "reaction_enthalpy_kcal_per_mol": 24.3, "gibbs_energy_of_reaction_kcal_per_mol": 21.9, "log10_k": -16.0}
{"reaction": "O=C(Nc1ccccc1)c1ccc2nccc(OCC(O)Cl)c2c1 + Cl (hydrogen chloride) = O=C(Nc1ccccc1)c1ccc2nccc(OCCO)c2c1 + ClCl (chlorine)", "type": "reverse of the chlorination of a saturated carbon", "reaction_enthalpy_kcal_per_mol": 31.6, "gibbs_energy_of_reaction_kcal_per_mol": 30.4, "log10_k": -22.3}
{"reaction": "O=C(Nc1ccccc1)c1ccc2nccc(OC(Cl)CO)c2c1 + Cl (hydrogen chloride) = O=C(Nc1ccccc1)c1ccc2nccc(OCCO)c2c1 + ClCl (chlorine)", "type": "reverse of the chlorination of a saturated carbon", "reaction_enthalpy_kcal_per_mol": 29.3, "gibbs_energy_of_reaction_kcal_per_mol": 28.4, "log10_k": -20.8}
{"reaction": "C=COc1ccnc2ccc(C(=O)Nc3ccccc3)cc12 + O (water) = O=C(Nc1ccccc1)c1ccc2nccc(OCCO)c2c1", "type": "reverse of the loss of water", "reaction_enthalpy_kcal_per_mol": -9.4, "gibbs_energy_of_reaction_kcal_per_mol": 2.1, "log10_k": -1.5}
{"reaction": "O=C(Nc1ccccc1)c1ccc2ncc(Cl)c(OCCO)c2c1 + Cl (hydrogen chloride) = O=C(Nc1ccccc1)c1ccc2nccc(OCCO)c2c1 + ClCl (chlorine)", "type": "reverse of the chlorination of the aromatic ring", "reaction_enthalpy_kcal_per_mol": 25.2, "gibbs_energy_of_reaction_kcal_per_mol": 24.3, "log10_k": -17.8}
{"reaction": "Nc1ccccc1 (aniline) + O=C(O)c1ccc[nH]1 = O=C(Nc1ccccc1)c1ccc[nH]1 + O (water)", "type": "reverse of the hydrolysis of the C(=O)-N bond", "reaction_enthalpy_kcal_per_mol": -3.8, "gibbs_energy_of_reaction_kcal_per_mol": -2.3, "log10_k": 1.7}
{"reaction": "O=C(Nc1ccccc1Cl)c1ccc[nH]1 + Cl (hydrogen chloride) = O=C(Nc1ccccc1)c1ccc[nH]1 + ClCl (chlorine)", "type": "reverse of the chlorination of the aromatic ring", "reaction_enthalpy_kcal_per_mol": 30.5, "gibbs_energy_of_reaction_kcal_per_mol": 29.7, "log10_k": -21.8}
{"reaction": "Cc1ccc[nH]1 + O=CNc1ccccc1 = O=C(Nc1ccccc1)c1ccc[nH]1 + C (methane)", "type": "reverse of the exchange of groups with methane", "reaction_enthalpy_kcal_per_mol": -13.0, "gibbs_energy_of_reaction_kcal_per_mol": -10.2, "log10_k": 7.5}
{"reaction": "O=C(Nc1cccc(Cl)c1)c1ccc[nH]1 + Cl (hydrogen chloride) = O=C(Nc1ccccc1)c1ccc[nH]1 + ClCl (chlorine)", "type": "reverse of the chlorination of the aromatic ring", "reaction_enthalpy_kcal_per_mol": 29.3, "gibbs_energy_of_reaction_kcal_per_mol": 28.7, "log10_k": -21.0}
{"reaction": "O=C(Nc1ccccc1)c1ccc([N+](=O)[O-])[nH]1 + O (water) = O=C(Nc1ccccc1)c1ccc[nH]1 + O[N+](=O)[O-] (nitric acid)", "type": "reverse of the nitration of the aromatic ring with nitric acid", "reaction_enthalpy_kcal_per_mol": 28.4, "gibbs_energy_of_reaction_kcal_per_mol": 26.8, "log10_k": -19.6}
{"reaction": "O=C(Nc1ccccc1[N+](=O)[O-])c1ccc[nH]1 + O (water) = O=C(Nc1ccccc1)c1ccc[nH]1 + O[N+](=O)[O-] (nitric acid)", "type": "reverse of the nitration of the aromatic ring with nitric acid", "reaction_enthalpy_kcal_per_mol": 30.9, "gibbs_energy_of_reaction_kcal_per_mol": 28.9, "log10_k": -21.2}
{"reaction": "O=C(Nc1ccccc1)c1ccnc2c1CCS2=O + O (water) = O=C(Nc1ccccc1)c1ccnc2c1CCS2 + OO (hydrogen peroxide)", "type": "reverse of the oxidation of the sulfur atom with hydrogen peroxide", "reaction_enthalpy_kcal_per_mol": 45.0, "gibbs_energy_of_reaction_kcal_per_mol": 43.8, "log10_k": -32.1}
{"reaction": "O=C(Nc1ccccc1Cl)c1ccnc2c1CCS2 + Cl (hydrogen chloride) = O=C(Nc1ccccc1)c1ccnc2c1CCS2 + ClCl (chlorine)", "type": "reverse of the chlorination of the aromatic ring", "reaction_enthalpy_kcal_per_mol": 30.3, "gibbs_energy_of_reaction_kcal_per_mol": 29.4, "log10_k": -21.5}
{"reaction": "O=C(Nc1ccccc1)c1ccnc2c1CC(Cl)S2 + Cl (hydrogen chloride) = O=C(Nc1ccccc1)c1ccnc2c1CCS2 + ClCl (chlorine)", "type": "reverse of the chlorination of a saturated carbon", "reaction_enthalpy_kcal_per_mol": 29.2, "gibbs_energy_of_reaction_kcal_per_mol": 28.4, "log10_k": -20.9}
{"reaction": "O=C(Nc1ccccc1)c1cc(Cl)nc2c1CCS2 + Cl (hydrogen chloride) = O=C(Nc1ccccc1)c1ccnc2c1CCS2 + ClCl (chlorine)", "type": "reverse of the chlorination of the aromatic ring", "reaction_enthalpy_kcal_per_mol": 30.1, "gibbs_energy_of_reaction_kcal_per_mol": 29.6, "log10_k": -21.7}
{"reaction": "O=C(Nc1ccccc1)c1ccnc2c1C(Cl)CS2 + Cl (hydrogen chloride) = O=C(Nc1ccccc1)c1ccnc2c1CCS2 + ClCl (chlorine)", "type": "reverse of the chlorination of a saturated carbon", "reaction_enthalpy_kcal_per_mol": 29.9, "gibbs_energy_of_reaction_kcal_per_mol": 28.9, "log10_k": -21.2}
{"reaction": "O=C(Nc1ccccc1)c1cc([N+](=O)[O-])nc2c1CCS2 + O (water) = O=C(Nc1ccccc1)c1ccnc2c1CCS2 + O[N+](=O)[O-] (nitric acid)", "type": "reverse of the nitration of the aromatic ring with nitric acid", "reaction_enthalpy_kcal_per_mol": 28.2, "gibbs_energy_of_reaction_kcal_per_mol": 26.8, "log10_k": -19.6}
{"reaction": "Nc1ccccc1 (aniline) + O=C(O)c1ccnc2c1CCS2 = O=C(Nc1ccccc1)c1ccnc2c1CCS2 + O (water)", "type": "reverse of the hydrolysis of the C(=O)-N bond", "reaction_enthalpy_kcal_per_mol": -2.4, "gibbs_energy_of_reaction_kcal_per_mol": -0.4, "log10_k": 0.3}
{"reaction": "Cc1ccnc2c1CCS2 + O=CNc1ccccc1 = O=C(Nc1ccccc1)c1ccnc2c1CCS2 + C (methane)", "type": "reverse of the exchange of groups with methane", "reaction_enthalpy_kcal_per_mol": -6.9, "gibbs_energy_of_reaction_kcal_per_mol": -3.6, "log10_k": 2.6}
{"reaction": "Cc1ccncc1NO + O=CNc1ccccc1 = O=C(Nc1ccccc1)c1ccncc1NO + C (methane)", "type": "reverse of the exchange of groups with methane", "reaction_enthalpy_kcal_per_mol": -8.7, "gibbs_energy_of_reaction_kcal_per_mol": -5.6, "log10_k": 4.1}
{"reaction": "O=C(Nc1ccccc1)c1ccnc([N+](=O)[O-])c1NO + O (water) = O=C(Nc1ccccc1)c1ccncc1NO + O[N+](=O)[O-] (nitric acid)", "type": "reverse of the nitration of the aromatic ring with nitric acid", "reaction_enthalpy_kcal_per_mol": 25.5, "gibbs_energy_of_reaction_kcal_per_mol": 23.7, "log10_k": -17.3}
{"reaction": "O=C(Nc1cccc(Cl)c1)c1ccncc1NO + Cl (hydrogen chloride) = O=C(Nc1ccccc1)c1ccncc1NO + ClCl (chlorine)", "type": "reverse of the chlorination of the aromatic ring", "reaction_enthalpy_kcal_per_mol": 29.0, "gibbs_energy_of_reaction_kcal_per_mol": 28.3, "log10_k": -20.8}
{"reaction": "O=C(Nc1ccc([N+](=O)[O-])cc1)c1ccncc1NO + O (water) = O=C(Nc1ccccc1)c1ccncc1NO + O[N+](=O)[O-] (nitric acid)", "type": "reverse of the nitration of the aromatic ring with nitric acid", "reaction_enthalpy_kcal_per_mol": 30.5, "gibbs_energy_of_reaction_kcal_per_mol": 28.9, "log10_k": -21.2}
{"reaction": "O=C(Nc1ccc(Cl)cc1)c1ccncc1NO + Cl (hydrogen chloride) = O=C(Nc1ccccc1)c1ccncc1NO + ClCl (chlorine)", "type": "reverse of the chlorination of the aromatic ring", "reaction_enthalpy_kcal_per_mol": 28.9, "gibbs_energy_of_reaction_kcal_per_mol": 28.3, "log10_k": -20.7}
{"reaction": "Nc1ccccc1 (aniline) + O=C(O)c1ccncc1NO = O=C(Nc1ccccc1)c1ccncc1NO + O (water)", "type": "reverse of the hydrolysis of the C(=O)-N bond", "reaction_enthalpy_kcal_per_mol": -2.0, "gibbs_energy_of_reaction_kcal_per_mol": -0.1, "log10_k": 0.1}
{"reaction": "Nc1ccccc1 (aniline) + O=C(O)c1cncc(NO)c1 = O=C(Nc1ccccc1)c1cncc(NO)c1 + O (water)", "type": "reverse of the hydrolysis of the C(=O)-N bond", "reaction_enthalpy_kcal_per_mol": -1.7, "gibbs_energy_of_reaction_kcal_per_mol": 0.3, "log10_k": -0.2}
{"reaction": "O=C(Nc1ccc([N+](=O)[O-])cc1)c1cncc(NO)c1 + O (water) = O=C(Nc1ccccc1)c1cncc(NO)c1 + O[N+](=O)[O-] (nitric acid)", "type": "reverse of the nitration of the aromatic ring with nitric acid", "reaction_enthalpy_kcal_per_mol": 30.9, "gibbs_energy_of_reaction_kcal_per_mol": 29.2, "log10_k": -21.4}
{"reaction": "O=C(Nc1ccccc1)c1cc(NO)cnc1Cl + Cl (hydrogen chloride) = O=C(Nc1ccccc1)c1cncc(NO)c1 + ClCl (chlorine)", "type": "reverse of the chlorination of the aromatic ring", "reaction_enthalpy_kcal_per_mol": 28.8, "gibbs_energy_of_reaction_kcal_per_mol": 27.9, "log10_k": -20.5}
{"reaction": "O=C(Nc1ccccc1)c1cnc(Cl)c(NO)c1 + Cl (hydrogen chloride) = O=C(Nc1ccccc1)c1cncc(NO)c1 + ClCl (chlorine)", "type": "reverse of the chlorination of the aromatic ring", "reaction_enthalpy_kcal_per_mol": 31.6, "gibbs_energy_of_reaction_kcal_per_mol": 30.7, "log10_k": -22.5}
{"reaction": "Cc1cncc(NO)c1 + O=CNc1ccccc1 = O=C(Nc1ccccc1)c1cncc(NO)c1 + C (methane)", "type": "reverse of the exchange of groups with methane", "reaction_enthalpy_kcal_per_mol": -7.8, "gibbs_energy_of_reaction_kcal_per_mol": -4.3, "log10_k": 3.1}
{"reaction": "O=C(Nc1ccccc1)c1cncc(NO)c1[N+](=O)[O-] + O (water) = O=C(Nc1ccccc1)c1cncc(NO)c1 + O[N+](=O)[O-] (nitric acid)", "type": "reverse of the nitration of the aromatic ring with nitric acid", "reaction_enthalpy_kcal_per_mol": 23.2, "gibbs_energy_of_reaction_kcal_per_mol": 21.1, "log10_k": -15.4}